Calculated electron affinities of radicals (gas phase, 298.15 K, ±0.5 kcal/mol)

radical	anion	electron affinity (kcal/mol)
[CH2]C(=O)C1CCCC(N)C1	[CH2-]C(=O)C1CCCC(N)C1	45.8
CC(=O)[C]1CCCC(N)C1	CC(=O)[C-]1CCCC(N)C1	37.8
CC(=O)C1CCCC([NH])C1	CC(=O)C1CCCC([NH-])C1	27.3
CC(C)c1cccc2cc(C([O])=O)[nH]c12	CC(C)c1cccc2cc(C(=O)[O-])[nH]c12	91.0
CC(C)c1cccc2c1[N]C(C(=O)O)=C2	CC(C)c1cccc2cc(C(=O)O)[n-]c12	76.2